Electron affinities of radicals, computed (gas phase, 298.15 K, machine-learned potential, ±2 kJ/mol)

radical: anion | electron affinity (kJ/mol)
N#C[CH]OC(=O)NCCO: N#C[CH-]OC(=O)NCCO | 170.7
N#CCOC(=O)[N]CCO: N#CCOC(=O)[N-]CCO | 341.5
N#CCOC(=O)NCC[O]: N#CCOC(=O)NCC[O-] | 266.8
N#C[CH]OC(=O)NCCl: N#C[CH-]OC(=O)NCCl | 177.8
N#CCOC(=O)[N]CCl: N#CCOC(=O)[N-]CCl | 365.5
N#C[CH]OC(=O)NC[N+](=O)[O-]: N#C[CH-]OC(=O)NC[N+](=O)[O-] | 189.8
N#CCOC(=O)[N]C[N+](=O)[O-]: N#CCOC(=O)[N-]C[N+](=O)[O-] | 390.2
[NH]C(=O)CNC(=O)OCBr: [NH-]C(=O)CNC(=O)OCBr | 326.1
NC(=O)[CH]NC(=O)OCBr: NC(=O)[CH-]NC(=O)OCBr | 163.5
NC(=O)C[N]C(=O)OCBr: NC(=O)C[N-]C(=O)OCBr | 357.0